Computed electron affinities of radicals (isolated molecules, 298.15 K, from a machine-learned potential, ±3 kJ/mol)

radical: anion, electron affinity (kJ/mol)
- [CH2]C(=O)NCNS(=O)(=O)c1cccc(N)c1: [CH2-]C(=O)NCNS(=O)(=O)c1cccc(N)c1, 211.9
- CC(=O)[N]CNS(=O)(=O)c1cccc(N)c1: CC(=O)[N-]CNS(=O)(=O)c1cccc(N)c1, 332.0
- CC(=O)NC[N]S(=O)(=O)c1cccc(N)c1: CC(=O)NC[N-]S(=O)(=O)c1cccc(N)c1, 346.6
- CC(=O)NCNS(=O)(=O)c1cccc([NH])c1: CC(=O)NCNS(=O)(=O)c1cccc([NH-])c1, 250.8